Computed bond dissociation enthalpies (isolated molecules, 298.15 K, some bonds left out, ±0.03 eV)

**O=C(NCO)C(CC1CC1)C1CC1**

bond	radicals formed	bond dissociation enthalpy (eV)
C-N	O=[C]C(CC1CC1)C1CC1 + [NH]CO	4.278
C-N	[NH]C(=O)C(CC1CC1)C1CC1 + [CH2]O	4.276
C-O	[CH2]NC(=O)C(CC1CC1)C1CC1 + [OH]	4.026
C-C	O=[C]NCO + [CH](CC1CC1)C1CC1	3.779
C-C	O=C([CH]C1CC1)NCO + [CH2]C1CC1	3.375
C-C	[CH2]C(C(=O)NCO)C1CC1 + [CH]1CC1	4.300
C-C	O=C([CH]CC1CC1)NCO + [CH]1CC1	4.016
N-H	O=C([N]CO)C(CC1CC1)C1CC1 + [H]	4.707
C-H	O=C(N[CH]O)C(CC1CC1)C1CC1 + [H]	4.024
O-H	[O]CNC(=O)C(CC1CC1)C1CC1 + [H]	4.665
C-H	O=C(NCO)[C](CC1CC1)C1CC1 + [H]	3.962
C-H	O=C(NCO)C([CH]C1CC1)C1CC1 + [H]	4.236
C-H	O=C(NCO)C(C[C]1CC1)C1CC1 + [H]	4.605
C-H	O=C(NCO)C(CC1[CH]C1)C1CC1 + [H]	4.719
C-H	O=C(NCO)C(CC1CC1)[C]1CC1 + [H]	4.613
C-H	O=C(NCO)C(CC1CC1)C1[CH]C1 + [H]	4.692

**O=C(NCS)C(CO)CO**

bond	radicals formed	bond dissociation enthalpy (eV)
C-N	O=[C]C(CO)CO + [NH]CS	4.313
C-N	[NH]C(=O)C(CO)CO + [CH2]S	3.972
C-S	[CH2]NC(=O)C(CO)CO + [SH]	2.991
C-C	O=[C]NCS + OC[CH]CO	4.022
C-C	O=C([CH]CO)NCS + [CH2]O	3.652
C-O	[CH2]C(CO)C(=O)NCS + [OH]	4.181
N-H	O=C([N]CS)C(CO)CO + [H]	4.805
C-H	O=C(N[CH]S)C(CO)CO + [H]	4.046
S-H	O=C(NC[S])C(CO)CO + [H]	3.833
C-H	O=C(NCS)[C](CO)CO + [H]	4.161
C-H	O=C(NCS)C([CH]O)CO + [H]	4.109
O-H	[O]CC(CO)C(=O)NCS + [H]	4.571

**O=C(NCS)C(S)CCc1ccccc1**

bond	radicals formed	bond dissociation enthalpy (eV)
C-N	O=[C]C(S)CCc1ccccc1 + [NH]CS	4.242
C-N	[NH]C(=O)C(S)CCc1ccccc1 + [CH2]S	3.949
C-S	[CH2]NC(=O)C(S)CCc1ccccc1 + [SH]	2.980
C-C	O=[C]NCS + S[CH]CCc1ccccc1	3.619
C-S	O=C([CH]CCc1ccccc1)NCS + [SH]	2.963
C-C	O=C([CH]S)NCS + [CH2]Cc1ccccc1	3.502
C-C	[CH2]C(S)C(=O)NCS + [CH2]c1ccccc1	3.436
C-C	[CH2]CC(S)C(=O)NCS + [c]1ccccc1	4.509
N-H	O=C([N]CS)C(S)CCc1ccccc1 + [H]	4.696
C-H	O=C(N[CH]S)C(S)CCc1ccccc1 + [H]	3.980
S-H	O=C(NC[S])C(S)CCc1ccccc1 + [H]	3.812
C-H	O=C(NCS)[C](S)CCc1ccccc1 + [H]	3.739
S-H	O=C(NCS)C([S])CCc1ccccc1 + [H]	3.792
C-H	O=C(NCS)C(S)[CH]Cc1ccccc1 + [H]	4.304
C-H	O=C(NCS)C(S)C[CH]c1ccccc1 + [H]	3.832
C-H	O=C(NCS)C(S)CCc1[c]cccc1 + [H]	4.869
C-H	O=C(NCS)C(S)CCc1c[c]ccc1 + [H]	4.876
C-H	O=C(NCS)C(S)CCc1cc[c]cc1 + [H]	4.891

**O=C(NC[N+](=O)[O-])C(Br)CF**

bond	radicals formed	bond dissociation enthalpy (eV)
C-N	O=[C]C(Br)CF + [NH]C[N+](=O)[O-]	4.222
C-N	[NH]C(=O)C(Br)CF + [CH2][N+](=O)[O-]	4.250
C-C	O=[C]NC[N+](=O)[O-] + FC[CH]Br	3.785
C-Br	O=C([CH]CF)NC[N+](=O)[O-] + [Br]	2.752
C-C	O=C([CH]Br)NC[N+](=O)[O-] + [CH2]F	3.648
C-F	[CH2]C(Br)C(=O)NC[N+](=O)[O-] + [F]	4.737
N-H	O=C([N]C[N+](=O)[O-])C(Br)CF + [H]	4.918
C-H	O=C(N[CH][N+](=O)[O-])C(Br)CF + [H]	3.897
C-H	O=C(NC[N+](=O)[O-])[C](Br)CF + [H]	4.007
C-H	O=C(NC[N+](=O)[O-])C(Br)[CH]F + [H]	4.270

**O=C(NCc1ccccc1)C(Br)CCO**

bond	radicals formed	bond dissociation enthalpy (eV)
C-N	O=[C]C(Br)CCO + [NH]Cc1ccccc1	4.373
C-N	[NH]C(=O)C(Br)CCO + [CH2]c1ccccc1	3.777
C-C	[CH2]NC(=O)C(Br)CCO + [c]1ccccc1	4.195
C-C	O=[C]NCc1ccccc1 + OCC[CH]Br	3.852
C-Br	O=C([CH]CCO)NCc1ccccc1 + [Br]	2.814
C-C	O=C([CH]Br)NCc1ccccc1 + [CH2]CO	3.798
C-C	[CH2]C(Br)C(=O)NCc1ccccc1 + [CH2]O	3.832
C-O	[CH2]CC(Br)C(=O)NCc1ccccc1 + [OH]	4.222
N-H	O=C([N]Cc1ccccc1)C(Br)CCO + [H]	4.798
C-H	O=C(N[CH]c1ccccc1)C(Br)CCO + [H]	3.631
C-H	O=C(NCc1[c]cccc1)C(Br)CCO + [H]	4.877
C-H	O=C(NCc1c[c]ccc1)C(Br)CCO + [H]	4.887
C-H	O=C(NCc1cc[c]cc1)C(Br)CCO + [H]	4.896
C-H	O=C(NCc1ccccc1)[C](Br)CCO + [H]	4.099
C-H	O=C(NCc1ccccc1)C(Br)[CH]CO + [H]	4.314
C-H	O=C(NCc1ccccc1)C(Br)C[CH]O + [H]	4.217
O-H	[O]CCC(Br)C(=O)NCc1ccccc1 + [H]	4.677

**O=C(NCc1ccccc1)C(O)CC(F)(F)F**

bond	radicals formed	bond dissociation enthalpy (eV)
C-N	O=[C]C(O)CC(F)(F)F + [NH]Cc1ccccc1	4.448
C-N	[NH]C(=O)C(O)CC(F)(F)F + [CH2]c1ccccc1	3.781
C-C	[CH2]NC(=O)C(O)CC(F)(F)F + [c]1ccccc1	4.166
C-C	O=[C]NCc1ccccc1 + O[CH]CC(F)(F)F	3.739
C-O	O=C([CH]CC(F)(F)F)NCc1ccccc1 + [OH]	3.986
C-C	O=C([CH]O)NCc1ccccc1 + [CH2]C(F)(F)F	3.436
C-C	[CH2]C(O)C(=O)NCc1ccccc1 + F[C](F)F	4.429
C-F	O=C(NCc1ccccc1)C(O)C[C](F)F + [F]	5.529
N-H	O=C([N]Cc1ccccc1)C(O)CC(F)(F)F + [H]	4.781
C-H	O=C(N[CH]c1ccccc1)C(O)CC(F)(F)F + [H]	3.658
C-H	O=C(NCc1[c]cccc1)C(O)CC(F)(F)F + [H]	4.877
C-H	O=C(NCc1c[c]ccc1)C(O)CC(F)(F)F + [H]	4.883
C-H	O=C(NCc1cc[c]cc1)C(O)CC(F)(F)F + [H]	4.893
C-H	O=C(NCc1ccccc1)[C](O)CC(F)(F)F + [H]	3.698
O-H	[O]C(CC(F)(F)F)C(=O)NCc1ccccc1 + [H]	4.641
C-H	O=C(NCc1ccccc1)C(O)[CH]C(F)(F)F + [H]	4.451